## Calculated conformers (isolated molecules, atoms numbered as in the SMILES, hydrogens last, from a machine-learned potential, ±0.4 kJ/mol)

### C=C[C@H](COC)C[C@@H](C=C)c1ccc(OC)cc1

| conformer | shape | ΔE (kJ/mol) |
| --- | --- | --- |
| 1 | C1-C2-C3-C4 -114°; C2-C3-C4-O5 -63°; C3-C4-O5-C6 179°; C2-C3-C7-C8 -64°; C3-C7-C8-C9 177° | 0.00 |
| 2 | C1-C2-C3-C4 -116°; C2-C3-C4-O5 64°; C3-C4-O5-C6 -180°; C2-C3-C7-C8 -63°; C3-C7-C8-C9 176° | 2.67 |
| 3 | C1-C2-C3-C4 -116°; C2-C3-C4-O5 177°; C3-C4-O5-C6 -178°; C2-C3-C7-C8 -160°; C3-C7-C8-C9 63° | 9.71 |
| 4 | C1-C2-C3-C4 10°; C2-C3-C4-O5 -75°; C3-C4-O5-C6 -180°; C2-C3-C7-C8 -179°; C3-C7-C8-C9 65° | 11.36 |
| 5 | C1-C2-C3-C4 -122°; C2-C3-C4-O5 63°; C3-C4-O5-C6 -179°; C2-C3-C7-C8 -167°; C3-C7-C8-C9 64° | 11.90 |

### C=C[C@H](COC)C[C@@H](C=C)c1ccco1

| conformer | shape | ΔE (kJ/mol) |
| --- | --- | --- |
| 1 | C1-C2-C3-C4 -117°; C2-C3-C4-O5 -176°; C3-C4-O5-C6 -67°; C2-C3-C7-C8 -66°; C3-C7-C8-C9 -180° | 0.00 |
| 2 | C1-C2-C3-C4 -121°; C2-C3-C4-O5 63°; C3-C4-O5-C6 -178°; C2-C3-C7-C8 -63°; C3-C7-C8-C9 178° | 2.16 |
| 3 | C1-C2-C3-C4 -121°; C2-C3-C4-O5 -176°; C3-C4-O5-C6 -67°; C2-C3-C7-C8 -72°; C3-C7-C8-C9 176° | 3.70 |
| 4 | C1-C2-C3-C4 -126°; C2-C3-C4-O5 -65°; C3-C4-O5-C6 177°; C2-C3-C7-C8 -70°; C3-C7-C8-C9 175° | 5.18 |
| 5 | C1-C2-C3-C4 113°; C2-C3-C4-O5 -69°; C3-C4-O5-C6 179°; C2-C3-C7-C8 -70°; C3-C7-C8-C9 178° | 6.96 |

### C=C[C@H](Cc1ccccc1)C[C@H](C=C)B(O)O

| conformer | shape | ΔE (kJ/mol) |
| --- | --- | --- |
| 1 | C1-C2-C3-C4 112°; C2-C3-C4-C5 170°; C3-C4-C5-C6 109°; C2-C3-C11-C12 -71°; C3-C11-C12-C13 -65° | 0.00 |
| 2 | C1-C2-C3-C4 -126°; C2-C3-C4-C5 65°; C3-C4-C5-C6 78°; C2-C3-C11-C12 73°; C3-C11-C12-C13 -65° | 7.63 |
| 3 | C1-C2-C3-C4 -118°; C2-C3-C4-C5 64°; C3-C4-C5-C6 -100°; C2-C3-C11-C12 -60°; C3-C11-C12-C13 -162° | 8.26 |

### C=C[C@H](Cc1ccccc1)C[C@@H](C=C)B(O)O

| conformer | shape | ΔE (kJ/mol) |
| --- | --- | --- |
| 1 | C1-C2-C3-C4 -113°; C2-C3-C4-C5 68°; C3-C4-C5-C6 -101°; C2-C3-C11-C12 -172°; C3-C11-C12-C13 57° | 0.00 |
| 2 | C1-C2-C3-C4 -105°; C2-C3-C4-C5 68°; C3-C4-C5-C6 79°; C2-C3-C11-C12 -56°; C3-C11-C12-C13 -179° | 0.72 |
| 3 | C1-C2-C3-C4 -117°; C2-C3-C4-C5 65°; C3-C4-C5-C6 -104°; C2-C3-C11-C12 -177°; C3-C11-C12-C13 55° | 18.10 |
| 4 | C1-C2-C3-C4 -121°; C2-C3-C4-C5 67°; C3-C4-C5-C6 -97°; C2-C3-C11-C12 55°; C3-C11-C12-C13 161° | 27.33 |

### C=C[C@H](Cc1ccccc1)C[C@H](C=C)C(=O)O

| conformer | shape | ΔE (kJ/mol) |
| --- | --- | --- |
| 1 | C1-C2-C3-C4 -117°; C2-C3-C4-C5 174°; C3-C4-C5-C6 -70°; C2-C3-C11-C12 -66°; C3-C11-C12-C13 -66° | 0.00 |
| 2 | C1-C2-C3-C4 -118°; C2-C3-C4-C5 174°; C3-C4-C5-C6 -71°; C2-C3-C11-C12 -65°; C3-C11-C12-C13 -65° | 0.92 |
| 3 | C1-C2-C3-C4 -115°; C2-C3-C4-C5 65°; C3-C4-C5-C6 80°; C2-C3-C11-C12 -61°; C3-C11-C12-C13 -163° | 3.10 |
| 4 | C1-C2-C3-C4 -115°; C2-C3-C4-C5 -63°; C3-C4-C5-C6 -91°; C2-C3-C11-C12 -63°; C3-C11-C12-C13 -165° | 5.38 |
| 5 | C1-C2-C3-C4 -111°; C2-C3-C4-C5 171°; C3-C4-C5-C6 107°; C2-C3-C11-C12 -71°; C3-C11-C12-C13 71° | 8.92 |

### C=C[C@H](Cc1ccccc1)C[C@H](C=C)C(F)F

| conformer | shape | ΔE (kJ/mol) |
| --- | --- | --- |
| 1 | C1-C2-C3-C4 -121°; C2-C3-C4-C5 174°; C3-C4-C5-C6 -74°; C2-C3-C11-C12 -70°; C3-C11-C12-C13 -74° | 0.00 |
| 2 | C1-C2-C3-C4 112°; C2-C3-C4-C5 171°; C3-C4-C5-C6 -70°; C2-C3-C11-C12 -70°; C3-C11-C12-C13 -65° | 1.07 |
| 3 | C1-C2-C3-C4 -114°; C2-C3-C4-C5 -62°; C3-C4-C5-C6 -92°; C2-C3-C11-C12 -66°; C3-C11-C12-C13 -70° | 3.69 |
| 4 | C1-C2-C3-C4 -116°; C2-C3-C4-C5 175°; C3-C4-C5-C6 -71°; C2-C3-C11-C12 -62°; C3-C11-C12-C13 -61° | 4.07 |
| 5 | C1-C2-C3-C4 -119°; C2-C3-C4-C5 59°; C3-C4-C5-C6 -106°; C2-C3-C11-C12 178°; C3-C11-C12-C13 177° | 8.46 |